Geometry and vibrations of COCCNC(=O)[C@@H](N)[S@](C)=O, C6H14N2O3S (computed, gas phase, Å, at the energy minimum)

Vibrational wavenumbers, cm⁻¹: 15, 38, 61, 88, 91, 110, 169, 203, 220, 228, 246, 271, 282, 302, 318, 358, 376, 401, 498, 548, 583, 658, 705, 741, 796, 834, 891, 919, 948, 954, 977, 1059, 1071, 1099, 1136, 1138, 1178, 1190, 1204, 1233, 1240, 1267, 1300, 1324, 1331, 1393, 1402, 1427, 1464, 1470, 1472, 1481, 1500, 1511, 1525, 1604, 1649, 1740, 2985, 2996, 3028, 3031, 3046, 3052, 3078, 3136, 3143, 3152, 3171, 3483, 3523, 3615
Zero-point energy: 5.869 eV
Entropy at 298.15 K (vibrations below 60 cm^-1 counted as 60): 506.2 J/(mol K)
Rotational constants (GHz): 1.377, 0.404, 0.356

26
COCCNC(=O)[C@@H](N)[S@](C)=O C6H14N2O3S
C -0.38 3.79 -1.55
O 0.38 2.89 -0.79
C 1.09 1.99 -1.60
C 1.80 1.00 -0.69
N 0.87 0.18 0.05
C 0.44 -0.99 -0.44
O 0.78 -1.46 -1.51
C -0.57 -1.75 0.45
N -0.78 -3.07 -0.05
S 0.08 -1.83 2.17
C -1.33 -2.68 2.86
O 0.01 -0.43 2.69
H 0.25 4.39 -2.21
H -0.90 4.45 -0.86
H -1.12 3.26 -2.16
H 0.41 1.45 -2.27
H 1.83 2.52 -2.21
H 2.43 0.35 -1.29
H 2.42 1.55 0.02
H 0.55 0.47 0.97
H -1.48 -1.14 0.54
H -0.27 -3.16 -0.92
H -1.75 -3.26 -0.22
H -2.22 -2.07 2.69
H -1.42 -3.66 2.41
H -1.15 -2.77 3.93